Calculated proton affinities (gas phase, 298.15 K, ±0.03 eV)

CS(=O)(=O)CC(CO)C(=O)NCCN

ion formed: atom; proton affinity (eV)
- CS(=O)(=O)CC(CO)C(=O)NCC[NH3+]: N; 10.420

CS(=O)(=O)CCC(=O)NCS

- CS(=O)(=O)CCC(=[OH+])NCS: O; 9.461

CS(=O)(=O)CCC(=O)NCS(C)(=O)=O

- CS(=O)(=O)CCC(=[OH+])NCS(C)(=O)=O: O; 9.262
- CS(=O)(=O)CCC(=O)NCS(C)(=O)=[OH+]: O; 9.125
- CS(=O)(=O)CNC(=O)CCS(C)(=O)=[OH+]: O; 9.006

CS(=O)(=O)CNC(=O)C(C=O)CC(N)=O

- CS(=O)(=O)CNC(=O)C(C=O)CC(N)=[OH+]: O; 9.664
- CS(=O)(=O)CNC(=[OH+])C(C=O)CC(N)=O: O; 9.591
- CS(=O)(=[OH+])CNC(=O)C(C=O)CC(N)=O: O; 9.145

CS(=O)(=O)CNC(=O)C(CS(C)(=O)=O)C1CC1

- CS(=O)(=O)CNC(=[OH+])C(CS(C)(=O)=O)C1CC1: O; 9.216

CS(=O)(=O)CNC(=O)CCC#N

- CS(=O)(=O)CNC(=[OH+])CCC#N: O; 8.931
- CS(=O)(=[OH+])CNC(=O)CCC#N: O; 8.786

CSC(C)C(=O)NCC1CC1

- CSC(C)C(=[OH+])NCC1CC1: O; 9.536

CSC(CC(C)(C)C)C(=O)NCC(=O)O

- CSC(CC(C)(C)C)C(=[OH+])NCC(=O)O: O; 9.517
- C[SH+]C(CC(C)(C)C)C(=O)NCC(=O)O: S; 9.145

CSC(CC(C)=O)C(=O)NCS(C)(=O)=O

- CSC(CC(C)=O)C(=[OH+])NCS(C)(=O)=O: O; 9.505
- C[SH+]C(CC(C)=O)C(=O)NCS(C)(=O)=O: S; 8.955

CSC(CC(C)C)C(=O)NCS(C)(=O)=O

- CSC(CC(C)C)C(=[OH+])NCS(C)(=O)=O: O; 9.199
- C[SH+]C(CC(C)C)C(=O)NCS(C)(=O)=O: S; 8.785

CSC(CCO)C(=O)NCC(F)(F)F

- CSC(CCO)C(=[OH+])NCC(F)(F)F: O; 9.349
- C[SH+]C(CCO)C(=O)NCC(F)(F)F: S; 8.763

CSC(CNC(C)=O)C(=O)NCS

- CSC(CNC(C)=[OH+])C(=O)NCS: O; 9.834
- CSC(CNC(C)=O)C(=[OH+])NCS: O; 9.802
- CSC(CNC(C)=O)C(=O)NC[SH2+]: S; 9.098